Calculated acidities (gas phase, 298.15 K, from a machine-learned potential, ±0.03 eV):

**NC(=O)CNc1cccc(CO)c1**

ion formed: atom, deprotonation enthalpy (eV)
- [NH-]C(=O)CNc1cccc(CO)c1: N, 15.073
- NC(=O)C[N-]c1cccc(CO)c1: N, 15.122
- NC(=O)[CH-]Nc1cccc(CO)c1: C, 15.791
- NC(=O)CNc1cccc(C[O-])c1: O, 15.811

**COC(=O)C=CC(=O)OO**

- COC(=O)C=CC(=O)O[O-]: O, 15.116

**N#Cc1ccc(-c2ccnc(O)c2)cc1**

- N#Cc1ccc(-c2ccnc([O-])c2)cc1: O, 14.678

**CCc1c(C(=O)c2cc(C(C)(C)C)[nH]n2)ccc(C)c1C(Br)=CS**

- CCc1c(C(=O)c2cc(C(C)(C)C)[nH]n2)ccc(C)c1C(Br)=C[S-]: S, 14.429
- CCc1c(C(=O)c2cc(C(C)(C)C)[n-]n2)ccc(C)c1C(Br)=CS: N, 14.516

**CC(c1ccccc1)C1(C(NN)C(=O)c2nnno2)CCC1**

- CC(c1ccccc1)C1([C-](NN)C(=O)c2nnno2)CCC1: C, 14.501
- CC(c1ccccc1)C1(C([N-]N)C(=O)c2nnno2)CCC1: N, 15.041
- CC(c1ccccc1)C1(C(N[NH-])C(=O)c2nnno2)CCC1: N, 15.395